**Bonds broken and formed, calculated (isolated molecules, 298.15 K, bond dissociation enthalpies in kcal/mol, machine-learned potential, ±0.5 kcal/mol)**

CCN1CCC(OC)C1 + ammonia (N) → COC1CCN(N)C1 + ethane (CC)
Broken: N-C in CCN1CCC(OC)C1 78.6, N-H in ammonia (N) 107.2
Formed: N-N in COC1CCN(N)C1 61.3, C-H in ethane (CC) 101.0
ΔH = 185.8 - 162.3 = 23.5 kcal/mol